**Reaction energies, computed (isolated molecules, 298.15 K, ±3 kJ/mol)**

reaction: heat of reaction (kJ/mol)
NC(=O)C(=O)CC(=O)O + CO -> COC(O)(CC(=O)O)C(N)=O: -57.1
NC(=O)C(=O)CC(=O)O + ClCl -> NC(=O)C(=O)C(Cl)C(=O)O + Cl: -91.9
NC(=O)C(=O)CC(=O)O + C -> CC(=O)C(N)=O + CC(=O)O: -3.2
NC(=O)C(=O)CC(=O)O + C#N -> N#CC(O)(CC(=O)O)C(N)=O: -55.0
NC(=O)C(=O)CC(=O)O + O -> NC(=O)C(O)(O)CC(=O)O: -41.8
NC(=O)C(=O)CC(=O)O + CN -> CNC(=O)CC(=O)C(N)=O + O: -38.6
NC(=O)C(=O)CC(=O)O + CO -> COC(=O)CC(=O)C(N)=O + O: -22.5
NC(=O)C(=O)CC(=O)O + [H][H] -> NC(=O)C(O)CC(=O)O: -90.0